# Isomers, calculated (gas phase, 298.15 K, machine-learned potential, ±0.2 kcal/mol)

## C5H9NO3Si

| isomer | enthalpy above the lowest of these (kcal/mol) |
| --- | --- |
| CO[C@H]1C(=O)NC(=O)[C@@H]1[SiH3] | 0.8 |
| CO[C@H]1C(=O)NC(=O)[C@H]1[SiH3] | 0.0 |

## C6H7NO2

| isomer | enthalpy above the lowest of these (kcal/mol) |
| --- | --- |
| C#CC/C=N/C(=O)CO | 0.0 |
| C#CC/C=N\C(=O)CO | 1.3 |